Molecules relaxed and distorted: calculated positions (Å); atoms in the order of the SMILES, hydrogens last

## CC(C)C[C@](O)(C#N)Oc1ccccc1

Relaxed:
atom x y z
C1 -0.622 3.649 -1.887
C2 0.184 2.653 -1.061
C3 0.674 3.311 0.224
C4 -0.677 1.414 -0.823
C5 -0.019 0.241 -0.116
O6 0.071 0.520 1.245
C7 1.345 -0.026 -0.663
N8 2.400 -0.223 -1.092
O9 -0.842 -0.883 -0.383
C10 -0.488 -2.051 0.275
C11 -1.028 -2.317 1.528
C12 -0.708 -3.509 2.169
C13 0.142 -4.425 1.558
C14 0.670 -4.151 0.300
C15 0.357 -2.961 -0.349
H16 -0.026 4.531 -2.118
H17 -0.959 3.211 -2.826
H18 -1.503 3.980 -1.333
H19 1.055 2.353 -1.650
H20 -0.171 3.575 0.862
H21 1.220 4.225 -0.011
H22 1.330 2.659 0.796
H23 -1.035 1.033 -1.779
H24 -1.551 1.667 -0.218
H25 0.533 -0.203 1.683
H26 -1.699 -1.597 1.975
H27 -1.126 -3.723 3.142
H28 0.387 -5.351 2.057
H29 1.326 -4.862 -0.179
H30 0.757 -2.735 -1.327

2.894 eV higher:
atom x y z
C1 -0.622 3.649 -1.887
C2 0.184 2.653 -1.061
C3 0.674 3.311 0.224
C4 -0.677 1.414 -0.823
C5 -0.019 0.241 -0.116
O6 0.071 0.520 1.245
C7 1.345 -0.026 -0.663
N8 2.400 -0.223 -1.092
O9 -0.842 -0.883 -0.383
C10 -0.488 -2.051 0.275
C11 -1.028 -2.317 1.528
C12 -0.582 -3.445 1.877
C13 0.142 -4.425 1.558
C14 0.670 -4.151 0.300
C15 0.357 -2.961 -0.349
H16 -0.026 4.531 -2.118
H17 -0.959 3.211 -2.826
H18 -1.503 3.980 -1.333
H19 1.055 2.353 -1.650
H20 -0.171 3.575 0.862
H21 1.220 4.225 -0.011
H22 1.330 2.659 0.796
H23 -1.035 1.033 -1.779
H24 -1.551 1.667 -0.218
H25 0.533 -0.203 1.683
H26 -1.699 -1.597 1.975
H27 -1.126 -3.723 3.142
H28 0.387 -5.351 2.057
H29 1.326 -4.862 -0.179
H30 0.757 -2.735 -1.327

## C=C/C=C(\C(=O)SC)[Si](C)(C)C

2.587 eV higher:
atom x y z
C1 0.021 -3.936 -0.930
C2 0.144 -2.607 -1.084
C3 0.017 -1.643 0.098
C4 0.137 -0.333 -0.056
C5 0.366 0.424 -1.241
O6 1.258 0.914 -1.531
S7 -0.979 0.233 -2.413
C8 -0.371 1.254 -3.788
Si9 0.068 0.792 1.486
C10 -0.638 -0.147 2.909
C11 -1.048 2.228 1.051
C12 1.741 1.338 1.868
H13 0.145 -4.674 -1.701
H14 -0.143 -4.344 0.124
H15 0.264 -2.268 -2.130
H16 -0.144 -2.039 1.081
H17 0.595 0.833 -4.175
H18 -1.096 1.361 -4.446
H19 -0.160 2.267 -3.335
H20 0.036 -1.013 3.205
H21 -1.658 -0.645 2.720
H22 -0.740 0.442 3.746
H23 -1.154 2.951 1.915
H24 -2.138 1.905 0.778
H25 -0.720 2.705 0.197
H26 2.199 1.774 0.920
H27 2.388 0.553 2.125
H28 1.750 2.056 2.725

Relaxed:
atom x y z
C1 0.026 -3.976 -0.852
C2 0.134 -2.656 -1.047
C3 -0.006 -1.701 0.041
C4 0.101 -0.358 -0.037
C5 0.336 0.338 -1.331
O6 1.327 0.992 -1.572
S7 -1.034 0.244 -2.452
C8 -0.381 1.281 -3.769
Si9 0.038 0.761 1.474
C10 -0.650 -0.218 2.905
C11 -1.070 2.206 1.071
C12 1.761 1.361 1.849
H13 0.141 -4.678 -1.665
H14 -0.178 -4.380 0.131
H15 0.339 -2.273 -2.038
H16 -0.179 -2.144 1.018
H17 0.512 0.831 -4.192
H18 -1.159 1.353 -4.524
H19 -0.142 2.265 -3.380
H20 0.000 -1.049 3.180
H21 -1.639 -0.618 2.678
H22 -0.745 0.426 3.781
H23 -1.117 2.901 1.912
H24 -2.085 1.880 0.843
H25 -0.692 2.755 0.207
H26 2.182 1.865 0.979
H27 2.418 0.529 2.104
H28 1.757 2.061 2.686

## CC#C[C@H]1NC(=O)[C@H]1[C@H]1CO1

Relaxed:
atom x y z
C1 3.093 -0.941 -1.418
C2 1.862 -0.176 -1.255
C3 0.832 0.431 -1.104
C4 -0.410 1.160 -0.893
N5 -1.622 0.527 -1.426
C6 -2.223 0.324 -0.217
O7 -3.255 -0.196 0.109
C8 -1.068 1.027 0.523
C9 -0.352 0.193 1.536
C10 -1.084 -0.759 2.373
O11 -0.285 -1.203 1.268
H12 3.214 -1.640 -0.593
H13 3.072 -1.509 -2.346
H14 3.959 -0.282 -1.442
H15 -0.305 2.194 -1.222
H16 -1.812 0.131 -2.332
H17 -1.357 1.989 0.947
H18 0.575 0.612 1.916
H19 -2.150 -0.865 2.227
H20 -0.688 -1.015 3.347

1.491 eV higher:
atom x y z
C1 3.151 -0.987 -1.400
C2 1.852 -0.176 -1.271
C3 0.802 0.448 -1.060
C4 -0.430 1.139 -0.893
N5 -1.591 0.541 -1.475
C6 -2.183 0.315 -0.265
O7 -3.186 -0.231 0.143
C8 -1.080 1.058 0.454
C9 -0.419 0.191 1.565
C10 -1.120 -0.728 2.331
O11 -0.350 -1.248 1.309
H12 3.195 -1.687 -0.569
H13 3.066 -1.505 -2.269
H14 3.962 -0.310 -1.396
H15 -0.237 2.191 -1.258
H16 -1.814 0.134 -2.299
H17 -1.316 2.010 0.927
H18 0.588 0.599 1.905
H19 -2.048 -0.854 2.233
H20 -0.667 -1.065 3.349

## C[C@H]1C[C@@H]1[C@H]1CO1

3.925 eV higher:
atom x y z
C1 -0.752 -1.137 -1.694
C2 0.086 -0.751 -0.434
C3 1.404 -0.113 -0.610
C4 0.243 0.734 -0.202
C5 0.229 1.016 1.244
C6 -0.750 0.874 2.261
O7 0.575 0.210 2.055
H8 -0.403 -2.114 -2.078
H9 -0.690 -0.441 -2.578
H10 -1.803 -1.341 -1.496
H11 -0.094 -1.464 0.355
H12 1.841 0.002 -1.649
H13 2.166 -0.346 -0.058
H14 -0.323 1.406 -0.901
H15 0.665 2.231 1.372
H16 -1.079 1.232 3.082
H17 -1.519 0.015 1.660

Relaxed:
atom x y z
C1 -0.737 -1.176 -1.740
C2 0.058 -0.768 -0.531
C3 1.409 -0.134 -0.706
C4 0.240 0.686 -0.225
C5 0.230 1.168 1.182
C6 -0.776 0.723 2.146
O7 0.557 0.200 2.181
H8 -0.429 -2.157 -2.103
H9 -0.594 -0.461 -2.552
H10 -1.804 -1.218 -1.518
H11 -0.028 -1.409 0.337
H12 1.763 0.031 -1.714
H13 2.168 -0.372 0.024
H14 -0.184 1.384 -0.936
H15 0.695 2.134 1.353
H16 -1.039 1.353 2.986
H17 -1.529 0.018 1.818

## CC(=O)OC(=O)CCC(=O)C#N

0.474 eV higher:
atom x y z
C1 -0.715 -2.736 0.821
C2 0.485 -2.288 1.597
O3 1.061 -2.937 2.574
O4 1.105 -1.101 1.154
C5 0.354 -0.024 0.830
O6 -0.814 0.088 1.082
C7 1.197 1.036 0.169
C8 0.326 2.039 -0.555
C9 -0.419 1.396 -1.691
O10 -0.309 0.243 -2.020
C11 -1.335 2.294 -2.426
N12 -2.034 3.028 -2.983
H13 -0.762 -3.818 0.878
H14 -0.667 -2.402 -0.211
H15 -1.606 -2.307 1.273
H16 1.777 1.528 0.950
H17 1.902 0.553 -0.504
H18 0.917 2.861 -0.965
H19 -0.413 2.487 0.113

Relaxed:
atom x y z
C1 -0.715 -2.736 0.821
C2 0.485 -2.288 1.597
O3 1.009 -2.877 2.485
O4 1.105 -1.101 1.154
C5 0.354 -0.024 0.830
O6 -0.814 0.088 1.082
C7 1.197 1.036 0.169
C8 0.326 2.039 -0.555
C9 -0.419 1.396 -1.691
O10 -0.309 0.243 -2.020
C11 -1.335 2.294 -2.426
N12 -2.034 3.028 -2.983
H13 -0.762 -3.818 0.878
H14 -0.667 -2.402 -0.211
H15 -1.606 -2.307 1.273
H16 1.777 1.528 0.950
H17 1.902 0.553 -0.504
H18 0.917 2.861 -0.965
H19 -0.413 2.487 0.113

## C#CCC(=C)/C=C/O

4.057 eV higher:
atom x y z
C1 3.495 0.256 0.214
C2 2.425 0.404 0.018
C3 0.932 0.720 -0.158
C4 0.048 -0.342 0.267
C5 0.287 -1.724 0.444
C6 -1.413 -0.262 0.161
C7 -1.934 0.883 -0.384
O8 -3.228 1.236 -0.484
H9 4.475 0.063 0.542
H10 0.487 1.510 0.529
H11 0.706 1.132 -1.038
H12 1.421 -1.908 0.500
H13 -0.120 -2.489 0.750
H14 -2.211 -1.238 -0.054
H15 -1.482 1.784 -0.651
H16 -3.860 0.517 -0.425

Relaxed:
atom x y z
C1 3.482 0.120 0.260
C2 2.313 0.368 0.102
C3 0.899 0.675 -0.089
C4 -0.037 -0.496 0.117
C5 0.402 -1.716 0.449
C6 -1.462 -0.239 -0.062
C7 -1.990 0.944 -0.395
O8 -3.315 1.197 -0.567
H9 4.510 -0.096 0.399
H10 0.618 1.480 0.595
H11 0.759 1.069 -1.099
H12 1.454 -1.916 0.585
H13 -0.296 -2.530 0.589
H14 -2.126 -1.086 0.086
H15 -1.403 1.835 -0.562
H16 -3.809 0.388 -0.410

## CC(=O)NBCC=O

5.224 eV higher:
atom x y z
C1 0.705 -1.387 1.958
C2 -0.221 -1.572 0.888
O3 -1.286 -2.565 0.671
N4 -0.397 -0.559 0.073
B5 0.558 0.574 -0.211
C6 0.140 1.712 -1.154
C7 -1.284 1.658 -1.694
O8 -1.914 0.767 -2.179
H9 1.738 -1.621 1.449
H10 0.443 -0.759 2.691
H11 0.792 -2.460 2.644
H12 -1.091 -0.498 -0.689
H13 1.367 0.855 0.804
H14 0.660 2.641 -1.029
H15 1.048 1.397 -2.116
H16 -1.546 2.633 -1.812

Relaxed:
atom x y z
C1 0.725 -1.617 1.944
C2 -0.319 -1.650 0.862
O3 -1.114 -2.553 0.748
N4 -0.350 -0.575 -0.037
B5 0.473 0.556 -0.091
C6 0.267 1.639 -1.231
C7 -1.115 1.689 -1.801
O8 -1.677 0.727 -2.276
H9 1.724 -1.593 1.511
H10 0.614 -0.726 2.558
H11 0.606 -2.506 2.552
H12 -1.078 -0.694 -0.735
H13 1.348 0.688 0.700
H14 0.592 2.628 -0.911
H15 0.945 1.328 -2.036
H16 -1.639 2.659 -1.756